# Conformers, calculated (isolated molecules, atoms numbered as in the SMILES, hydrogens last, ±0.1 kcal/mol)

## O=C(CB(O)O)OP(=O)(O)O

conformer: shape, relative energy (kcal/mol)
- 1: O1-C2-C3-B4 100°; C2-C3-B4-O5 12°; C3-B4-O5-H14 1°; C3-B4-O6-H15 -179°; O1-C2-O7-P8 -25°; hydrogen bond O11-H···O1 1.86 Å, 0.00
- 2: O1-C2-C3-B4 -42°; C2-C3-B4-O5 -156°; C3-B4-O5-H14 3°; C3-B4-O6-H15 -2°; O1-C2-O7-P8 -12°; hydrogen bond O6-H···O1 2.02 Å; hydrogen bond O10-H···O1 2.05 Å, 2.14
- 3: O1-C2-C3-B4 -117°; C2-C3-B4-O5 -38°; C3-B4-O5-H14 2°; C3-B4-O6-H15 -3°; O1-C2-O7-P8 -12°; hydrogen bond O10-H···O1 2.01 Å, 2.78
- 4: O1-C2-C3-B4 -97°; C2-C3-B4-O5 -175°; C3-B4-O5-H14 -179°; C3-B4-O6-H15 180°; O1-C2-O7-P8 -9°; hydrogen bond O10-H···O1 1.94 Å, 3.77
- 5: O1-C2-C3-B4 -97°; C2-C3-B4-O5 -172°; C3-B4-O5-H14 -179°; C3-B4-O6-H15 -179°; O1-C2-O7-P8 5°; hydrogen bond O10-H···O1 2.12 Å; hydrogen bond O11-H···O1 2.22 Å, 4.32

## O=C(O[C@H]1CCCCN1)[C@H]1[C@@H]2CC[C@@H]2[C@@H]2SCCC[C@H]21

- 1: O1-C2-O3-C4 -1°; C2-O3-C4-C5 168°; O1-C2-C10-C11 121°, 0.00
- 2: O1-C2-O3-C4 0°; C2-O3-C4-C5 83°; O1-C2-C10-C11 140°; O3 on C4 axial; C14 on C15 equatorial; C10 on C20 equatorial, 0.02
- 3: O1-C2-O3-C4 -4°; C2-O3-C4-C5 111°; O1-C2-C10-C11 -29°; O3 on C4 axial; C14 on C15 equatorial; C10 on C20 equatorial, 0.35
- 4: O1-C2-O3-C4 1°; C2-O3-C4-C5 82°; O1-C2-C10-C11 -74°; O3 on C4 axial; C14 on C15 equatorial; C10 on C20 equatorial, 1.04
- 5: O1-C2-O3-C4 -2°; C2-O3-C4-C5 171°; O1-C2-C10-C11 -36°; hydrogen bond N9-H···O1 2.26 Å, 2.47

## O=C(O[C@H]1CCCCN1)[C@@H]1[C@H]2CC[C@H]2[C@@H]2SCCC[C@H]21

- 1: O1-C2-O3-C4 1°; C2-O3-C4-C5 85°; O1-C2-C10-C11 39°; O3 on C4 equatorial; C14 on C15 equatorial; C10 on C20 equatorial, 0.00
- 2: O1-C2-O3-C4 -10°; C2-O3-C4-C5 149°; O1-C2-C10-C11 100°; O3 on C4 equatorial; C14 on C15 equatorial; C10 on C20 equatorial, 0.12
- 3: O1-C2-O3-C4 -9°; C2-O3-C4-C5 146°; O1-C2-C10-C11 89°; O3 on C4 equatorial; C14 on C15 equatorial; C10 on C20 equatorial, 0.20
- 4: O1-C2-O3-C4 2°; C2-O3-C4-C5 -70°; O1-C2-C10-C11 36°; O3 on C4 equatorial; C14 on C15 equatorial; C10 on C20 equatorial; hydrogen bond N9-H···O1 2.19 Å, 0.27

## C=CO[C@H](/C=C/c1cccs1)[C@@H]1CO1

- 1: C1-C2-O3-C4 0°; C2-O3-C4-C5 -76°; O3-C4-C5-C6 132°; C5-C6-C7-C8 178°; O3-C4-C12-C13 158°, 0.00
- 2: C1-C2-O3-C4 3°; C2-O3-C4-C5 -79°; O3-C4-C5-C6 132°; C5-C6-C7-C8 178°; O3-C4-C12-C13 20°, 0.39
- 3: C1-C2-O3-C4 7°; C2-O3-C4-C5 -82°; O3-C4-C5-C6 -4°; C5-C6-C7-C8 2°; O3-C4-C12-C13 -97°, 0.82
- 4: C1-C2-O3-C4 1°; C2-O3-C4-C5 -76°; O3-C4-C5-C6 134°; C5-C6-C7-C8 -5°; O3-C4-C12-C13 159°, 0.91
- 5: C1-C2-O3-C4 -159°; C2-O3-C4-C5 -161°; O3-C4-C5-C6 3°; C5-C6-C7-C8 -180°; O3-C4-C12-C13 -98°, 0.94